## Heats of reaction, calculated (gas phase, 298.15 K, ±0.03 eV)

reaction: type; heat of reaction (eV); Gibbs energy of reaction (eV)
NC(=O)c1coc(S)c1 + O[N+](=O)[O-] (nitric acid) ⇌ NC(=O)c1coc(S)c1[N+](=O)[O-] + O (water): nitration of the aromatic ring with nitric acid; -1.179; -1.066
NC(=O)c1coc(S)c1 + C (methane) ⇌ Cc1coc(S)c1 + NC=O (formamide): exchange of groups with methane; 0.342; 0.239
NC(=O)c1coc(S)c1 + ClCl (chlorine) ⇌ NC(=O)c1cc(S)oc1Cl + Cl (hydrogen chloride): chlorination of the aromatic ring; -1.087; -1.094
NC(=O)c1coc(S)c1 + O[N+](=O)[O-] (nitric acid) ⇌ NC(=O)c1cc(S)oc1[N+](=O)[O-] + O (water): nitration of the aromatic ring with nitric acid; -1.040; -0.962
CC(=O)Oc1cscc1C#N + ClCl (chlorine) ⇌ CC(=O)Oc1csc(Cl)c1C#N + Cl (hydrogen chloride): chlorination of the aromatic ring; -1.036; -1.018
CC(=O)Oc1cscc1C#N + O[N+](=O)[O-] (nitric acid) ⇌ CC(=O)Oc1c(C#N)csc1[N+](=O)[O-] + O (water): nitration of the aromatic ring with nitric acid; -0.952; -0.879
CC(=O)Oc1cscc1C#N + O (water) ⇌ CC(=O)Oc1cscc1C(N)=O: addition of water to the C≡N bond; -0.828; -0.334
CC(=O)Oc1cscc1C#N + O[N+](=O)[O-] (nitric acid) ⇌ CC(=O)Oc1csc([N+](=O)[O-])c1C#N + O (water): nitration of the aromatic ring with nitric acid; -0.900; -0.838
CC(=O)NCC(=O)Nc1ccccc1 + O[N+](=O)[O-] (nitric acid) ⇌ CC(=O)NCC(=O)Nc1ccccc1[N+](=O)[O-] + O (water): nitration of the aromatic ring with nitric acid; -1.242; -1.164
CC(=O)NCC(=O)Nc1ccccc1 + O (water) ⇌ CC(=O)NCC(=O)O + Nc1ccccc1 (aniline): hydrolysis of the C(=O)-N bond; 0.201; 0.088
CC(=O)NCC(=O)Nc1ccccc1 + C (methane) ⇌ CC (ethane) + O=CNCC(=O)Nc1ccccc1: exchange of groups with methane; 0.412; 0.394
CC(=O)NCC(=O)Nc1ccccc1 + ClCl (chlorine) ⇌ CC(=O)NCC(=O)Nc1ccccc1Cl + Cl (hydrogen chloride): chlorination of the aromatic ring; -1.254; -1.219